**Bond dissociation enthalpies (computed, isolated molecules, 298.15 K, ±0.5 kcal/mol)**

C=CCC(O)Br:

{"bond": "C-Br", "radicals_formed": "C=CC[CH]O + [Br] (bromine atom)", "bond_dissociation_enthalpy_kcal_per_mol": 69.6}
{"bond": "C-C", "radicals_formed": "[CH2]C=C (allyl radical) + O[CH]Br", "bond_dissociation_enthalpy_kcal_per_mol": 75.1}
{"bond": "C-H", "radicals_formed": "C=C[CH]C(O)Br + [H] (hydrogen atom)", "bond_dissociation_enthalpy_kcal_per_mol": 87.0}
{"bond": "C-H", "radicals_formed": "C=CC[C](O)Br + [H] (hydrogen atom)", "bond_dissociation_enthalpy_kcal_per_mol": 96.9}
{"bond": "C-O", "radicals_formed": "C=CC[CH]Br + [OH] (hydroxyl radical)", "bond_dissociation_enthalpy_kcal_per_mol": 98.0}
{"bond": "C-C", "radicals_formed": "[CH]=C (vinyl radical) + [CH2]C(O)Br", "bond_dissociation_enthalpy_kcal_per_mol": 99.8}
{"bond": "O-H", "radicals_formed": "C=CCC([O])Br + [H] (hydrogen atom)", "bond_dissociation_enthalpy_kcal_per_mol": 106.8}
{"bond": "C-H", "radicals_formed": "C=[C]CC(O)Br + [H] (hydrogen atom)", "bond_dissociation_enthalpy_kcal_per_mol": 109.0}
{"bond": "C-H", "radicals_formed": "[CH]=CCC(O)Br + [H] (hydrogen atom)", "bond_dissociation_enthalpy_kcal_per_mol": 111.2}

C=CCC(O)CB(O)O:

{"bond": "C-C", "radicals_formed": "[CH2]C=C (allyl radical) + O[CH]CB(O)O", "bond_dissociation_enthalpy_kcal_per_mol": 72.4}
{"bond": "C-C", "radicals_formed": "C=CC[CH]O + [CH2]B(O)O", "bond_dissociation_enthalpy_kcal_per_mol": 84.1}
{"bond": "C-H", "radicals_formed": "C=C[CH]C(O)CB(O)O + [H] (hydrogen atom)", "bond_dissociation_enthalpy_kcal_per_mol": 85.2}
{"bond": "C-H", "radicals_formed": "C=CC[C](O)CB(O)O + [H] (hydrogen atom)", "bond_dissociation_enthalpy_kcal_per_mol": 93.6}
{"bond": "C-H", "radicals_formed": "C=CCC(O)[CH]B(O)O + [H] (hydrogen atom)", "bond_dissociation_enthalpy_kcal_per_mol": 94.0}
{"bond": "C-O", "radicals_formed": "C=CC[CH]CB(O)O + [OH] (hydroxyl radical)", "bond_dissociation_enthalpy_kcal_per_mol": 97.0}
{"bond": "C-C", "radicals_formed": "[CH]=C (vinyl radical) + [CH2]C(O)CB(O)O", "bond_dissociation_enthalpy_kcal_per_mol": 100.8}
{"bond": "C-H", "radicals_formed": "C=[C]CC(O)CB(O)O + [H] (hydrogen atom)", "bond_dissociation_enthalpy_kcal_per_mol": 106.3}
{"bond": "C-B", "radicals_formed": "[CH2]C(O)CC=C + O[B]O", "bond_dissociation_enthalpy_kcal_per_mol": 106.3}
{"bond": "O-H", "radicals_formed": "C=CCC([O])CB(O)O + [H] (hydrogen atom)", "bond_dissociation_enthalpy_kcal_per_mol": 106.7}
{"bond": "C-H", "radicals_formed": "[CH]=CCC(O)CB(O)O + [H] (hydrogen atom)", "bond_dissociation_enthalpy_kcal_per_mol": 109.8}
{"bond": "O-H", "radicals_formed": "C=CCC(O)CB([O])O + [H] (hydrogen atom)", "bond_dissociation_enthalpy_kcal_per_mol": 115.1}
{"bond": "B-O", "radicals_formed": "C=CCC(O)C[B]O + [OH] (hydroxyl radical)", "bond_dissociation_enthalpy_kcal_per_mol": 151.1}

C=CCC(O)CC(C)(C)C:

{"bond": "C-C", "radicals_formed": "[CH2]C=C (allyl radical) + CC(C)(C)C[CH]O", "bond_dissociation_enthalpy_kcal_per_mol": 72.0}
{"bond": "C-C", "radicals_formed": "C=CC[CH]O + [CH2]C(C)(C)C", "bond_dissociation_enthalpy_kcal_per_mol": 85.4}
{"bond": "C-C", "radicals_formed": "C=CCC(O)C[C](C)C + [CH3] (methyl radical)", "bond_dissociation_enthalpy_kcal_per_mol": 85.6}
{"bond": "C-C", "radicals_formed": "[CH2]C(O)CC=C + C[C](C)C (tert-butyl radical)", "bond_dissociation_enthalpy_kcal_per_mol": 86.1}
{"bond": "C-H", "radicals_formed": "C=C[CH]C(O)CC(C)(C)C + [H] (hydrogen atom)", "bond_dissociation_enthalpy_kcal_per_mol": 87.5}
{"bond": "C-H", "radicals_formed": "C=CC[C](O)CC(C)(C)C + [H] (hydrogen atom)", "bond_dissociation_enthalpy_kcal_per_mol": 92.8}
{"bond": "C-O", "radicals_formed": "C=CC[CH]CC(C)(C)C + [OH] (hydroxyl radical)", "bond_dissociation_enthalpy_kcal_per_mol": 95.6}
{"bond": "C-H", "radicals_formed": "C=CCC(O)[CH]C(C)(C)C + [H] (hydrogen atom)", "bond_dissociation_enthalpy_kcal_per_mol": 100.5}
{"bond": "C-H", "radicals_formed": "[CH2]C(C)(C)CC(O)CC=C + [H] (hydrogen atom)", "bond_dissociation_enthalpy_kcal_per_mol": 102.4}
{"bond": "C-C", "radicals_formed": "[CH]=C (vinyl radical) + [CH2]C(O)CC(C)(C)C", "bond_dissociation_enthalpy_kcal_per_mol": 102.5}
{"bond": "O-H", "radicals_formed": "C=CCC([O])CC(C)(C)C + [H] (hydrogen atom)", "bond_dissociation_enthalpy_kcal_per_mol": 106.6}
{"bond": "C-H", "radicals_formed": "C=[C]CC(O)CC(C)(C)C + [H] (hydrogen atom)", "bond_dissociation_enthalpy_kcal_per_mol": 107.9}
{"bond": "C-H", "radicals_formed": "[CH]=CCC(O)CC(C)(C)C + [H] (hydrogen atom)", "bond_dissociation_enthalpy_kcal_per_mol": 111.7}

C=CCC(O)CC1CCC1:

{"bond": "C-C", "radicals_formed": "[CH2]C=C (allyl radical) + O[CH]CC1CCC1", "bond_dissociation_enthalpy_kcal_per_mol": 72.6}
{"bond": "C-C", "radicals_formed": "C=CC[CH]O + [CH2]C1CCC1", "bond_dissociation_enthalpy_kcal_per_mol": 84.9}
{"bond": "C-H", "radicals_formed": "C=C[CH]C(O)CC1CCC1 + [H] (hydrogen atom)", "bond_dissociation_enthalpy_kcal_per_mol": 87.5}
{"bond": "C-C", "radicals_formed": "[CH2]C(O)CC=C + [CH]1CCC1", "bond_dissociation_enthalpy_kcal_per_mol": 90.5}
{"bond": "C-H", "radicals_formed": "C=CC[C](O)CC1CCC1 + [H] (hydrogen atom)", "bond_dissociation_enthalpy_kcal_per_mol": 93.1}
{"bond": "C-O", "radicals_formed": "C=CC[CH]CC1CCC1 + [OH] (hydroxyl radical)", "bond_dissociation_enthalpy_kcal_per_mol": 96.4}
{"bond": "C-H", "radicals_formed": "C=CCC(O)C[C]1CCC1 + [H] (hydrogen atom)", "bond_dissociation_enthalpy_kcal_per_mol": 97.8}
{"bond": "C-H", "radicals_formed": "C=CCC(O)[CH]C1CCC1 + [H] (hydrogen atom)", "bond_dissociation_enthalpy_kcal_per_mol": 98.9}
{"bond": "C-H", "radicals_formed": "C=CCC(O)CC1C[CH]C1 + [H] (hydrogen atom)", "bond_dissociation_enthalpy_kcal_per_mol": 98.9}
{"bond": "C-H", "radicals_formed": "C=CCC(O)CC1[CH]CC1 + [H] (hydrogen atom)", "bond_dissociation_enthalpy_kcal_per_mol": 100.3}
{"bond": "C-C", "radicals_formed": "[CH]=C (vinyl radical) + [CH2]C(O)CC1CCC1", "bond_dissociation_enthalpy_kcal_per_mol": 101.2}
{"bond": "O-H", "radicals_formed": "C=CCC([O])CC1CCC1 + [H] (hydrogen atom)", "bond_dissociation_enthalpy_kcal_per_mol": 106.2}
{"bond": "C-H", "radicals_formed": "C=[C]CC(O)CC1CCC1 + [H] (hydrogen atom)", "bond_dissociation_enthalpy_kcal_per_mol": 107.4}
{"bond": "C-H", "radicals_formed": "[CH]=CCC(O)CC1CCC1 + [H] (hydrogen atom)", "bond_dissociation_enthalpy_kcal_per_mol": 110.3}